Dissociation curves, calculated (isolated molecules, molecules kept rigid in the shapes that they have in contact, zero with the same shapes far apart, machine-learned potential, ±0.1 kcal/mol)

**acetyl chloride, CC(=O)Cl and chlorobenzene, Clc1ccccc1, Cl···C**

| distance (Å) | energy (kcal/mol) |
| --- | --- |
| 3.31 | -2.4 |
| 3.51 | -4.2 |
| 3.71 | -4.6 |
| 3.91 | -4.4 |
| 4.11 | -3.9 |
| 4.41 | -3.1 |
| 4.71 | -2.4 |
| 5.21 | -1.5 |
| 5.71 | -1.0 |
| 6.71 | -0.5 |
| 7.71 | -0.2 |
| 9.71 | -0.1 |

**O=C=CC(=O)O and fluoroform, FC(F)F, O···C**

| distance (Å) | energy (kcal/mol) |
| --- | --- |
| 2.73 | -1.6 |
| 2.93 | -5.2 |
| 3.13 | -6.0 |
| 3.33 | -5.6 |
| 3.53 | -4.8 |
| 3.83 | -3.6 |
| 4.13 | -2.6 |
| 4.63 | -1.5 |
| 5.13 | -0.9 |
| 6.13 | -0.4 |
| 7.13 | -0.2 |
| 9.13 | -0.1 |

**C=NC and ethanol, CCO, N···H**

| distance (Å) | energy (kcal/mol) |
| --- | --- |
| 1.55 | -2.6 |
| 1.75 | -6.3 |
| 1.95 | -7.2 |
| 2.15 | -6.7 |
| 2.35 | -5.8 |
| 2.65 | -4.4 |
| 2.95 | -3.3 |
| 3.45 | -2.0 |
| 3.95 | -1.3 |
| 4.95 | -0.6 |
| 5.95 | -0.3 |
| 7.95 | -0.1 |

**acetylene, C#C and ethylene oxide, C1CO1, C···O**

| distance (Å) | energy (kcal/mol) |
| --- | --- |
| 2.72 | -1.1 |
| 2.92 | -3.4 |
| 3.12 | -3.9 |
| 3.32 | -3.7 |
| 3.52 | -3.1 |
| 3.82 | -2.3 |
| 4.12 | -1.7 |
| 4.62 | -0.9 |
| 5.12 | -0.6 |
| 6.12 | -0.2 |
| 7.12 | -0.1 |
| 9.12 | 0.0 |

**CC(C)CN and fluorobenzene, Fc1ccccc1, C···C**

| distance (Å) | energy (kcal/mol) |
| --- | --- |
| 3.20 | -1.8 |
| 3.40 | -3.6 |
| 3.60 | -4.0 |
| 3.80 | -3.8 |
| 4.00 | -3.3 |
| 4.30 | -2.5 |
| 4.60 | -1.9 |
| 5.10 | -1.1 |
| 5.60 | -0.7 |
| 6.60 | -0.3 |
| 7.60 | -0.1 |
| 9.60 | 0.0 |

**CBN(C)C and fluoroform, FC(F)F, B···C**

| distance (Å) | energy (kcal/mol) |
| --- | --- |
| 3.11 | -1.5 |
| 3.31 | -2.9 |
| 3.51 | -3.2 |
| 3.71 | -3.1 |
| 3.91 | -2.7 |
| 4.21 | -2.1 |
| 4.51 | -1.5 |
| 5.01 | -0.9 |
| 5.51 | -0.6 |
| 6.51 | -0.3 |
| 7.51 | -0.1 |
| 9.51 | 0.0 |